Deprotonation enthalpies (computed, gas phase, 298.15 K, ±2 kJ/mol)

**C#Cc1ccc(NC(N)=O)cc1C(O)Sc1ccnnn1**

ion formed	atom	deprotonation enthalpy (kJ/mol)
C#Cc1ccc([N-]C(N)=O)cc1C(O)Sc1ccnnn1	N	1414
C#Cc1ccc(NC([NH-])=O)cc1C(O)Sc1ccnnn1	N	1443
[C-]#Cc1ccc(NC(N)=O)cc1C(O)Sc1ccnnn1	C	1495

**CC(C)NC(=O)NCC#N**

ion formed	atom	deprotonation enthalpy (kJ/mol)
CC(C)NC(=O)[N-]CC#N	N	1444
CC(C)[N-]C(=O)NCC#N	N	1458
CC(C)NC(=O)N[CH-]C#N	C	1486

**CC1CCCCC1C(N)=O**

ion formed	atom	deprotonation enthalpy (kJ/mol)
CC1CCCCC1C([NH-])=O	N	1502
CC1CCCC[C-]1C(N)=O	C	1576

**NCC1CCCC(CO)C1**

ion formed	atom	deprotonation enthalpy (kJ/mol)
NCC1CCCC(C[O-])C1	O	1559
[NH-]CC1CCCC(CO)C1	N	1621

**CC(CO)OC(=O)CS(C)=O**

ion formed	atom	deprotonation enthalpy (kJ/mol)
CC(CO)OC(=O)[CH-]S(C)=O	C	1448
CC(C[O-])OC(=O)CS(C)=O	O	1510
[CH2-]S(=O)CC(=O)OC(C)CO	C	1513

**CN(C)CC(O)CN**

ion formed	atom	deprotonation enthalpy (kJ/mol)
CN(C)CC([O-])CN	O	1549